Calculated heats of reaction (gas phase, 298.15 K, ±0.6 kcal/mol)

reaction: type, heat of reaction (kcal/mol)
- N#CCC#CCN + water (O) -> NCC#CCC(N)=O: addition of water to the C≡N bond, -21.5
- N#CCC#CCN + chlorine (ClCl) -> N#CCC#CC(N)Cl + hydrogen chloride (Cl): chlorination of a saturated carbon, -30.5
- N#CCC#CCN + chlorine (ClCl) -> N#CC(Cl)C#CCN + hydrogen chloride (Cl): chlorination of a saturated carbon, -20.7
- N#CCC#CCN + methane (C) -> CC#CCC#N + methylamine (CN): exchange of groups with methane, 2.7
- C=C(C)C(N)C(=O)O + hydrogen bromide (Br) -> CC(CBr)C(N)C(=O)O: addition of hydrogen bromide to the C=C bond, -15.7
- C=C(C)C(N)C(=O)O + methane (C) -> C=C(C)C(C)N + formic acid (O=CO): exchange of groups with methane, 8.2
- C=C(C)C(N)C(=O)O + chlorine (ClCl) -> C=C(CCl)C(N)C(=O)O + hydrogen chloride (Cl): chlorination of a saturated carbon, -27.5
- C=C(C)C(N)C(=O)O + hydrogen chloride (Cl) -> CC(CCl)C(N)C(=O)O: addition of hydrogen chloride to the C=C bond, -14.9
- CNC(=O)CN=[N+]=[N-] + acetylene (C#C) -> CNC(=O)Cn1ccnn1: addition of acetylene to the azide, -66.4
- CNC(=O)CN=[N+]=[N-] + methane (C) -> methyl azide (CN=[N+]=[N-]) + N-methylacetamide (CNC(C)=O): exchange of groups with methane, 3.8
- CNC(=O)CN=[N+]=[N-] + chlorine (ClCl) -> CNC(=O)C(Cl)N=[N+]=[N-] + hydrogen chloride (Cl): chlorination of a saturated carbon, -27.0
- CNC(=O)CN=[N+]=[N-] + methane (C) -> CCN=[N+]=[N-] + CNC=O: exchange of groups with methane, 7.6
- CS(=O)C(=O)C=O + chlorine (ClCl) -> O=CC(=O)S(=O)CCl + hydrogen chloride (Cl): chlorination of a saturated carbon, -24.1
- CS(=O)C(=O)C=O + water (O) -> CS(=O)C(=O)C(O)O: hydration of the carbonyl group, -15.1
- CS(=O)C(=O)C=O + methylamine (CN) -> CN=CC(=O)S(C)=O + water (O): imine formation with methylamine, -11.0
- CS(=O)C(=O)C=O + hydrogen peroxide (OO) -> CS(=O)C(=O)C(=O)O + water (O): oxidation of the C(=O)-H group with hydrogen peroxide, -88.3
- NC(CS)CC(F)(F)F + methane (C) -> CCC(F)(F)F + NCCS: exchange of groups with methane, 4.5
- NC(CS)CC(F)(F)F + methane (C) -> CCC(N)CS + fluoroform (FC(F)F): exchange of groups with methane, 9.5
- NC(CS)CC(F)(F)F + chlorine (ClCl) -> NC(CC(F)(F)F)C(S)Cl + hydrogen chloride (Cl): chlorination of a saturated carbon, -28.4
- NC(CS)CC(F)(F)F + chlorine (ClCl) -> NC(CS)C(Cl)C(F)(F)F + hydrogen chloride (Cl): chlorination of a saturated carbon, -25.2
- C#CCC=NCC + hydrogen ([H][H]) -> C#CCCNCC: hydrogenation of the C=N bond, -21.5
- C#CCC=NCC + methane (C) -> acetylene (C#C) + CCC=NCC: exchange of groups with methane, 5.7
- C#CCC=NCC + chlorine (ClCl) -> C#CCC=NCCCl + hydrogen chloride (Cl): chlorination of a saturated carbon, -28.6
- C#CCC=NCC + hydrogen ([H][H]) -> C=CCC=NCC: hydrogenation of the C#C bond to C=C, -40.7